Proton affinities (computed, isolated molecules, 298.15 K, machine-learned potential, ±0.6 kcal/mol)

COC(=O)c1cc(NC(C)=O)cc(C(N)=O)c1:

ion formed: atom; proton affinity (kcal/mol)
- COC(=O)c1cc(NC(C)=O)cc(C(N)=[OH+])c1: O; 216.5
- COC(=O)c1cc(NC(C)=[OH+])cc(C(N)=O)c1: O; 210.0
- COC(=[OH+])c1cc(NC(C)=O)cc(C(N)=O)c1: O; 204.6
- C[OH+]C(=O)c1cc(NC(C)=O)cc(C(N)=O)c1: O; 184.3

COC(=O)c1cc(NC(C)=O)cc(OC(C)=O)c1:

- COC(=O)c1cc(NC(C)=[OH+])cc(OC(C)=O)c1: O; 216.3
- COC(=[OH+])c1cc(NC(C)=O)cc(OC(C)=O)c1: O; 207.8
- COC(=O)c1cc(NC(C)=O)cc(OC(C)=[OH+])c1: O; 207.7
- C[OH+]C(=O)c1cc(NC(C)=O)cc(OC(C)=O)c1: O; 185.7
- COC(=O)c1cc(NC(C)=O)cc([OH+]C(C)=O)c1: O; 184.6

COC(=O)c1cc(NC(C)=O)cc(S(C)(=O)=O)c1:

- COC(=O)c1cc(NC(C)=[OH+])cc(S(C)(=O)=O)c1: O; 206.5
- COC(=[OH+])c1cc(NC(C)=O)cc(S(C)(=O)=O)c1: O; 202.1
- COC(=O)c1cc(NC(C)=O)cc(S(C)(=O)=[OH+])c1: O; 201.4
- C[OH+]C(=O)c1cc(NC(C)=O)cc(S(C)(=O)=O)c1: O; 180.5

COC(=O)c1cc(NC(C)=O)cc([N+](=O)[O-])c1:

- COC(=O)c1cc(NC(C)=[OH+])cc([N+](=O)[O-])c1: O; 204.0
- COC(=[OH+])c1cc(NC(C)=O)cc([N+](=O)[O-])c1: O; 199.7
- C[OH+]C(=O)c1cc(NC(C)=O)cc([N+](=O)[O-])c1: O; 179.0

COC(=O)c1cc(OC)cc(SC)c1:

- COC(=[OH+])c1cc(OC)cc(SC)c1: O; 205.3
- COC(=O)c1cc(OC)cc([SH+]C)c1: S; 202.0
- COC(=O)c1cc([OH+]C)cc(SC)c1: O; 187.2
- COc1cc(SC)cc(C(=O)[OH+]C)c1: O; 185.0

COC(=O)c1cc(S)cc(C(=O)O)c1:

- COC(=[OH+])c1cc(S)cc(C(=O)O)c1: O; 199.8
- COC(=O)c1cc(S)cc(C(O)=[OH+])c1: O; 196.2
- COC(=O)c1cc([SH2+])cc(C(=O)O)c1: S; 185.1
- C[OH+]C(=O)c1cc(S)cc(C(=O)O)c1: O; 178.9